Computed bond strengths (isolated molecules, 298.15 K, some bonds left out, machine-learned potential, ±0.5 kcal/mol)

**CC(C=O)CC(F)(F)F**

bond: radicals formed; bond dissociation enthalpy (kcal/mol)
C-F: CC(C=O)C[C](F)F + [F] (fluorine atom); 127.0
C-H: CC([CH]C(F)(F)F)C=O + [H] (hydrogen atom); 102.2
C-H: [CH2]C(C=O)CC(F)(F)F + [H] (hydrogen atom); 101.9
C-C: [CH2]C(C)C=O + F[C](F)F; 100.7
C-H: CC([C]=O)CC(F)(F)F + [H] (hydrogen atom); 90.2
C-H: C[C](C=O)CC(F)(F)F + [H] (hydrogen atom); 87.4
C-C: C[CH]CC(F)(F)F + [CH]=O (formyl radical); 81.4
C-C: C[CH]C=O + [CH2]C(F)(F)F; 81.2
C-C: [CH3] (methyl radical) + O=C[CH]CC(F)(F)F; 80.7

**CC(C=O)CN(C)C**

C-H: [CH2]C(C=O)CN(C)C + [H] (hydrogen atom); 101.3
C-H: [CH2]N(C)CC(C)C=O + [H] (hydrogen atom); 93.2
C-H: CC([CH]N(C)C)C=O + [H] (hydrogen atom); 91.9
C-H: CC([C]=O)CN(C)C + [H] (hydrogen atom); 89.8
C-H: C[C](C=O)CN(C)C + [H] (hydrogen atom); 86.6
C-C: C[CH]CN(C)C + [CH]=O (formyl radical); 82.2
C-C: [CH3] (methyl radical) + CN(C)C[CH]C=O; 80.5
C-N: [CH2]C(C)C=O + C[N]C; 79.8
C-N: C[N]CC(C)C=O + [CH3] (methyl radical); 78.0
C-C: C[CH]C=O + [CH2]N(C)C; 70.7

**CC(C=O)CS(C)(=O)=O**

C-H: [CH2]S(=O)(=O)CC(C)C=O + [H] (hydrogen atom); 104.5
C-H: [CH2]C(C=O)CS(C)(=O)=O + [H] (hydrogen atom); 102.0
C-H: CC([CH]S(C)(=O)=O)C=O + [H] (hydrogen atom); 100.5
C-H: CC([C]=O)CS(C)(=O)=O + [H] (hydrogen atom); 90.8
C-H: C[C](C=O)CS(C)(=O)=O + [H] (hydrogen atom); 84.8
C-C: C[CH]C=O + [CH2]S(C)(=O)=O; 81.9
C-C: C[CH]CS(C)(=O)=O + [CH]=O (formyl radical); 80.2
C-C: [CH3] (methyl radical) + CS(=O)(=O)C[CH]C=O; 79.6
C-S: [CH2]C(C)C=O + C[S](=O)=O; 72.3
C-S: CC(C=O)C[S](=O)=O + [CH3] (methyl radical); 71.9

**CC(C=[N+]=[N-])CC1CC1**

C-H: CC(C=[N+]=[N-])CC1[CH]C1 + [H] (hydrogen atom); 108.7
C-H: CC(C=[N+]=[N-])C[C]1CC1 + [H] (hydrogen atom); 106.3
C-H: [CH2]C(C=[N+]=[N-])CC1CC1 + [H] (hydrogen atom); 101.8
C-C: [CH2]C(C)C=[N+]=[N-] + [CH]1CC1; 99.4
C-H: CC([CH]C1CC1)C=[N+]=[N-] + [H] (hydrogen atom); 97.1
C-H: CC([C]=[N+]=[N-])CC1CC1 + [H] (hydrogen atom); 95.5
C-C: C[CH]CC1CC1 + [CH]=[N+]=[N-]; 85.2
C-H: C[C](C=[N+]=[N-])CC1CC1 + [H] (hydrogen atom); 72.1
C-C: [CH3] (methyl radical) + [N-]=[N+]=C[CH]CC1CC1; 63.6
C-C: C[CH]C=[N+]=[N-] + [CH2]C1CC1; 60.0

**CC(CBr)C(=O)O**

O-H: CC(CBr)C([O])=O + [H] (hydrogen atom); 110.1
C-O: CC([C]=O)CBr + [OH] (hydroxyl radical); 109.1
C-H: [CH2]C(CBr)C(=O)O + [H] (hydrogen atom); 102.4
C-H: CC([CH]Br)C(=O)O + [H] (hydrogen atom); 99.4
C-H: C[C](CBr)C(=O)O + [H] (hydrogen atom); 89.2
C-C: C[CH]CBr + O=[C]O; 86.9
C-C: [CH3] (methyl radical) + O=C(O)[CH]CBr; 82.6
C-C: C[CH]C(=O)O + [CH2]Br; 81.4
C-Br: [CH2]C(C)C(=O)O + [Br] (bromine atom); 70.9

**CC(CBr)C(N)=O**

N-H: CC(CBr)C([NH])=O + [H] (hydrogen atom); 113.2
C-H: [CH2]C(CBr)C(N)=O + [H] (hydrogen atom); 102.0
C-N: CC([C]=O)CBr + [NH2] (amino radical); 99.5
C-H: CC([CH]Br)C(N)=O + [H] (hydrogen atom); 99.0
C-H: C[C](CBr)C(N)=O + [H] (hydrogen atom); 90.7
C-C: [CH3] (methyl radical) + NC(=O)[CH]CBr; 83.4
C-C: C[CH]C(N)=O + [CH2]Br; 83.2
C-C: C[CH]CBr + N[C]=O; 82.5
C-Br: [CH2]C(C)C(N)=O + [Br] (bromine atom); 72.1

**CC(CBr)N(C)C**

C-H: [CH2]C(CBr)N(C)C + [H] (hydrogen atom); 102.0
C-H: CC([CH]Br)N(C)C + [H] (hydrogen atom); 98.1
C-H: [CH2]N(C)C(C)CBr + [H] (hydrogen atom); 92.1
C-C: C[CH]N(C)C + [CH2]Br; 80.5
C-N: C[N]C(C)CBr + [CH3] (methyl radical); 76.7
C-N: C[CH]CBr + C[N]C; 73.4
C-Br: [CH2]C(C)N(C)C + [Br] (bromine atom); 70.7

**CC(CBr)S(C)(=O)=O**

C-H: [CH2]S(=O)(=O)C(C)CBr + [H] (hydrogen atom); 104.3
C-H: [CH2]C(CBr)S(C)(=O)=O + [H] (hydrogen atom); 101.2
C-H: CC([CH]Br)S(C)(=O)=O + [H] (hydrogen atom); 97.1
C-H: C[C](CBr)S(C)(=O)=O + [H] (hydrogen atom); 93.9
C-C: C[CH]S(C)(=O)=O + [CH2]Br; 88.6
C-C: [CH3] (methyl radical) + CS(=O)(=O)[CH]CBr; 88.4
C-S: CC(CBr)[S](=O)=O + [CH3] (methyl radical); 71.2
C-Br: [CH2]C(C)S(C)(=O)=O + [Br] (bromine atom); 68.7
C-S: C[CH]CBr + C[S](=O)=O; 66.3